## Proton affinities (computed, gas phase, 298.15 K, from a machine-learned potential, ±0.5 kcal/mol)

### CSc1cnc(C=O)nc1

ion formed: atom; proton affinity (kcal/mol)
CSc1cnc(C=O)[nH+]c1: N; 216.7
CSc1cnc(C=[OH+])nc1: O; 205.7
C[SH+]c1cnc(C=O)nc1: S; 183.7

### ClCC1CCCCN1

ClCC1CCCC[NH2+]1: N; 226.3

### N#Cc1ccncc1C(F)(F)F

N#Cc1cc[nH+]cc1C(F)(F)F: N; 203.1
[NH+]#Cc1ccncc1C(F)(F)F: N; 182.3